Electron affinities of radicals, calculated (isolated molecules, 298.15 K, from a machine-learned potential, ±0.6 kcal/mol)

radical: anion; electron affinity (kcal/mol)
- N#Cc1cccc([N]C(=O)NC#CC2CC2)c1: N#Cc1cccc([N-]C(=O)NC#CC2CC2)c1; 77.9
- N#Cc1cccc(NC(=O)[N]C#CC2CC2)c1: N#Cc1cccc(NC(=O)[N-]C#CC2CC2)c1; 68.6